**Geometry, calculated (gas phase, Å, at the energy minimum)**

26
C9H15NO
H -1.3832 -0.5283 -0.3101
C 0.5745 0.7283 1.2393
H -1.8771 2.4732 -0.4796
H 3.3702 -1.5949 -1.6543
H -1.7121 -0.7591 1.4153
C -1.4134 1.8815 2.1623
C -0.8619 2.1430 -0.2569
H -0.7943 2.7391 2.4297
H -1.4434 1.2042 3.0172
C 1.6527 -2.7225 -2.1404
H -2.4266 2.2413 1.9808
H 0.5614 0.0976 2.1320
H 0.2926 -2.4234 -0.6306
N 0.5748 -3.0249 -1.3823
H 2.2903 -0.8166 -2.7853
C -0.8651 1.1782 0.9244
C 2.3205 -1.3791 -1.8519
H 1.1766 1.6067 1.4831
C 1.2202 -0.0041 0.1501
H -0.2597 3.0255 -0.0366
H -0.4542 1.6663 -1.1482
H -2.7662 0.2675 0.4403
H 0.1335 -3.9153 -1.5183
O 2.0831 -3.4459 -3.0159
C -1.7306 -0.0353 0.5982
C 1.7374 -0.6031 -0.7622

Structure: CC(C)(C)CC#CCC(N)=O

27
C10H13NO3
C -0.4620 -1.3996 -1.8048
C 2.9849 1.4872 -0.5372
N 2.8815 1.3217 1.8820
H 2.8640 3.1085 0.8116
H -4.0364 -0.7644 2.1528
C -3.1054 0.1351 0.4406
H 2.7354 2.0889 -1.4072
H 4.0584 1.3416 -0.4618
C -1.6920 -2.2445 0.2080
H -1.1408 -3.1711 0.1140
H -3.6554 1.0612 0.5292
H 1.3599 2.2046 0.6368
H 2.5032 1.7109 2.7343
C 1.2505 0.1021 -1.2751
H -2.0015 0.7726 -1.2922
H -0.6536 -0.7269 -2.6365
O 0.8794 -1.1772 -1.3179
C -1.4722 -1.2191 -0.7115
C -2.6096 -2.0823 1.2380
C -2.1837 -0.0272 -0.5882
C 2.4458 2.1043 0.7296
O 0.6120 1.0387 -1.6822
H -0.4452 -2.4274 -2.1557
H -2.7754 -2.8835 1.9441
O 2.4557 0.1572 -0.7127
H 2.5205 0.3791 1.8073
C -3.3183 -0.8905 1.3547

Structure: NCCOC(=O)OCc1ccccc1

24
C7H14O2Si
H 0.6365 3.3127 0.5796
O 1.6326 -0.8084 1.0259
C -1.5525 -0.1865 1.1528
H 0.5979 2.6628 -1.0588
C -1.5352 -0.7549 2.3560
C -0.5048 0.7716 0.6844
H -0.4677 3.9942 -0.6129
H 1.1700 -3.8577 -0.4858
C 1.2416 -0.6330 -0.1004
H 1.5270 -3.5514 -2.8486
H 1.6664 -0.6723 -2.1922
H 0.2112 0.9582 1.4843
C -0.0174 3.0687 -0.2582
C 1.8007 -1.3030 -1.3146
H -2.3480 -0.4054 0.4483
H -2.3143 -1.4345 2.6696
H -1.7047 2.4924 0.9580
H 2.8610 -1.4869 -1.1515
Si 0.9511 -2.9548 -1.6287
H -1.7504 1.8455 -0.6727
O 0.2103 0.1717 -0.4264
H -0.7308 -0.5568 3.0514
H -0.4949 -2.7438 -1.8231
C -1.0857 2.0716 0.1637

Structure: C=C[C@H](CC)OC(=O)C[SiH3]

27
C8H13NO5
H -0.8960 1.4212 -2.6165
C -1.5468 -0.3092 0.3098
O 0.1196 3.8731 -0.7716
C 0.3588 1.5579 -0.8725
O 1.8355 3.0843 -1.8377
H 2.0994 -3.8101 1.3660
C -0.2233 0.0085 0.9999
H 1.1326 0.9198 -1.2898
H 2.9749 -2.3460 0.8521
H -1.6986 2.0418 -1.1760
H 1.8591 -3.1243 -0.2609
C -0.9844 1.3003 -1.5373
C 0.9211 -2.0479 1.3085
N 0.8112 2.9547 -1.1855
O 0.7945 -0.9222 0.5793
H -0.4300 2.1372 1.0279
O -1.9695 -1.6363 0.5337
H -1.6799 -1.9137 1.4088
H -2.4261 -0.3081 -1.6341
O 0.2229 -2.3149 2.2555
C 2.0386 -2.8961 0.7874
C 0.2698 1.3979 0.6375
H -0.7563 -0.8501 -1.5915
H -0.3370 -0.0803 2.0796
H 1.2403 1.5715 1.1013
H -2.2795 0.4001 0.7184
C -1.4510 -0.1093 -1.1924

Structure: CC(=O)O[C@H]1C[C@H]([N+](=O)[O-])CC[C@H]1O